Reaction thermochemistry (computed, gas phase, 298.15 K, ±3 kJ/mol)

| reaction | ΔH (kJ/mol) | Gibbs energy of reaction (kJ/mol) |
| --- | --- | --- |
| CC(=O)CC(C)CC(C)C + CN -> CN=C(C)CC(C)CC(C)C + O | 1.6 | 6.8 |
| CC(=O)CC(C)CC(C)C + C -> CC(C)=O + CC(C)CC(C)C | 11.3 | 3.1 |
| O=C(O)C1COOO1 + ClCl -> O=C(O)C1(Cl)COOO1 + Cl | -108.4 | -105.2 |
| O=C(O)C1COOO1 + CN -> CNC(=O)C1COOO1 + O | -49.5 | -48.0 |
| O=C(O)c1cc([N+](=O)[O-])on1 + O[N+](=O)[O-] -> O=C(O)c1noc([N+](=O)[O-])c1[N+](=O)[O-] + O | -48.6 | -43.5 |
| O=C(O)c1cc([N+](=O)[O-])on1 + CO -> COC(=O)c1cc([N+](=O)[O-])on1 + O | -24.2 | -19.3 |